## Computed conformers (gas phase, atoms numbered as in the SMILES, hydrogens last, machine-learned potential, ±0.4 kJ/mol)

### O/N=C/c1sncc1N(O)C(F)F

conformer	shape	ΔE (kJ/mol)
1	H14-O1-N2-C3 -179°; N2-C3-C4-S5 173°; C7-C8-N9-O10 -119°; C8-N9-O10-H17 -87°; C8-N9-C11-F12 60°; hydrogen bond O10-H···N2 1.91 Å	0.0
2	H14-O1-N2-C3 -179°; N2-C3-C4-S5 172°; C7-C8-N9-O10 -114°; C8-N9-O10-H17 -92°; C8-N9-C11-F12 -72°; hydrogen bond O10-H···N2 1.99 Å	4.7
3	H14-O1-N2-C3 179°; N2-C3-C4-S5 -6°; C7-C8-N9-O10 -27°; C8-N9-O10-H17 -131°; C8-N9-C11-F12 175°	4.9
4	H14-O1-N2-C3 180°; N2-C3-C4-S5 -164°; C7-C8-N9-O10 -18°; C8-N9-O10-H17 -126°; C8-N9-C11-F12 -69°	6.5
5	H14-O1-N2-C3 179°; N2-C3-C4-S5 -5°; C7-C8-N9-O10 111°; C8-N9-O10-H17 -60°; C8-N9-C11-F12 62°	10.2

### O/N=C\c1sncc1N(O)C(F)F

conformer	shape	ΔE (kJ/mol)
1	H14-O1-N2-C3 180°; N2-C3-C4-S5 1°; C7-C8-N9-O10 35°; C8-N9-O10-H17 109°; C8-N9-C11-F12 52°	0.0
2	H14-O1-N2-C3 -179°; N2-C3-C4-S5 -3°; C7-C8-N9-O10 -28°; C8-N9-O10-H17 -131°; C8-N9-C11-F12 175°	1.3
3	H14-O1-N2-C3 171°; N2-C3-C4-S5 -135°; C7-C8-N9-O10 -147°; C8-N9-O10-H17 -97°; C8-N9-C11-F12 69°; hydrogen bond O10-H···O1 1.97 Å	16.9

### O/N=C/c1sncc1NCc1cc(C(F)(F)F)c2ccccc2c1

conformer	shape	ΔE (kJ/mol)
1	H25-O1-N2-C3 -178°; N2-C3-C4-S5 179°; C7-C8-N9-C10 -17°; C8-N9-C10-C11 80°; N9-C10-C11-C12 -168°; hydrogen bond N9-H···N2 2.13 Å	0.0
2	H25-O1-N2-C3 -180°; N2-C3-C4-S5 179°; C7-C8-N9-C10 -12°; C8-N9-C10-C11 77°; N9-C10-C11-C12 -168°; hydrogen bond N9-H···N2 2.13 Å	0.1
3	H25-O1-N2-C3 -179°; N2-C3-C4-S5 180°; C7-C8-N9-C10 -22°; C8-N9-C10-C11 -56°; N9-C10-C11-C12 -39°; hydrogen bond N9-H···N2 2.11 Å	0.9
4	H25-O1-N2-C3 177°; N2-C3-C4-S5 -179°; C7-C8-N9-C10 16°; C8-N9-C10-C11 -76°; N9-C10-C11-C12 -38°; hydrogen bond N9-H···N2 2.13 Å	1.2
5	H25-O1-N2-C3 -177°; N2-C3-C4-S5 179°; C7-C8-N9-C10 -22°; C8-N9-C10-C11 180°; N9-C10-C11-C12 -59°; hydrogen bond N9-H···N2 2.14 Å	3.1

### O/N=C\c1sncc1NCc1cc(C(F)(F)F)c2ccccc2c1

conformer	shape	ΔE (kJ/mol)
1	H25-O1-N2-C3 177°; N2-C3-C4-S5 -146°; C7-C8-N9-C10 14°; C8-N9-C10-C11 -77°; N9-C10-C11-C12 -40°; hydrogen bond N9-H···O1 1.94 Å	0.0
2	H25-O1-N2-C3 180°; N2-C3-C4-S5 -6°; C7-C8-N9-C10 12°; C8-N9-C10-C11 179°; N9-C10-C11-C12 -130°	0.9
3	H25-O1-N2-C3 -178°; N2-C3-C4-S5 146°; C7-C8-N9-C10 -15°; C8-N9-C10-C11 -180°; N9-C10-C11-C12 -59°; hydrogen bond N9-H···O1 1.94 Å	1.1
4	H25-O1-N2-C3 -178°; N2-C3-C4-S5 146°; C7-C8-N9-C10 -17°; C8-N9-C10-C11 -176°; N9-C10-C11-C12 130°; hydrogen bond N9-H···O1 1.94 Å	3.6